# Effects of one substituent (computed, gas phase, 298.15 K, ±3 kJ/mol)

## Bond dissociation enthalpy

| substituent | molecule | product | bond dissociation enthalpy (kJ/mol) |
| --- | --- | --- | --- |
| H | NCc1cccnc1 | NCc1c[c]cnc1 + [H] | 472 |
| dimethylphosphoryl | CP(C)(=O)c1ncccc1CN | CP(C)(=O)c1nc[c]cc1CN + [H] | 473 |
| azidocarbonyl | [N-]=[N+]=NC(=O)c1ncccc1CN | [N-]=[N+]=NC(=O)c1nc[c]cc1CN + [H] | 474 |
| formyl | NCc1cccnc1C=O | NCc1c[c]cnc1C=O + [H] | 474 |
| ethyl | CCc1ncccc1CN | CCc1nc[c]cc1CN + [H] | 474 |
| phenyl | NCc1cccnc1-c1ccccc1 | NCc1c[c]cnc1-c1ccccc1 + [H] | 474 |
| cyano | N#Cc1ncccc1CN | N#Cc1nc[c]cc1CN + [H] | 474 |
| cyanomethyl | N#CCc1ncccc1CN | N#CCc1nc[c]cc1CN + [H] | 475 |
| nitroamino | NCc1cccnc1N[N+](=O)[O-] | NCc1c[c]cnc1N[N+](=O)[O-] + [H] | 476 |
| chloro | NCc1cccnc1Cl | NCc1c[c]cnc1Cl + [H] | 476 |
| nitrooxy | NCc1cccnc1O[N+](=O)[O-] | NCc1c[c]cnc1O[N+](=O)[O-] + [H] | 477 |
| methoxy | COc1ncccc1CN | COc1nc[c]cc1CN + [H] | 478 |

| substituent | molecule | product | bond dissociation enthalpy (kJ/mol) |
| --- | --- | --- | --- |
| mercapto | O=C(OCS)c1cccc(Cc2ccccc2)c1 | O=C(O[CH]S)c1cccc(Cc2ccccc2)c1 + [H] | 404 |
| amino | NCOC(=O)c1cccc(Cc2ccccc2)c1 | N[CH]OC(=O)c1cccc(Cc2ccccc2)c1 + [H] | 405 |
| methyl | CCOC(=O)c1cccc(Cc2ccccc2)c1 | C[CH]OC(=O)c1cccc(Cc2ccccc2)c1 + [H] | 409 |
| hydroxy | O=C(OCO)c1cccc(Cc2ccccc2)c1 | O=C(O[CH]O)c1cccc(Cc2ccccc2)c1 + [H] | 410 |
| chloro | O=C(OCCl)c1cccc(Cc2ccccc2)c1 | O=C(O[CH]Cl)c1cccc(Cc2ccccc2)c1 + [H] | 411 |
| H | COC(=O)c1cccc(Cc2ccccc2)c1 | [CH2]OC(=O)c1cccc(Cc2ccccc2)c1 + [H] | 415 |
| bromo | O=C(OCBr)c1cccc(Cc2ccccc2)c1 | O=C(O[CH]Br)c1cccc(Cc2ccccc2)c1 + [H] | 415 |
| fluoro | O=C(OCF)c1cccc(Cc2ccccc2)c1 | O=C(O[CH]F)c1cccc(Cc2ccccc2)c1 + [H] | 423 |

## Exchange of bromine for chlorine with Cl

| substituent | molecule | product | reaction enthalpy (kJ/mol) |
| --- | --- | --- | --- |
| H | CC(F)Br | CC(F)Cl + Br | 2 |
| carboxy | O=C(O)CC(F)Br | O=C(O)CC(F)Cl + Br | 3 |
| methyl | CCC(F)Br | CCC(F)Cl + Br | 3 |
| 4-fluorophenyl | Fc1ccc(CC(F)Br)cc1 | Fc1ccc(CC(F)Cl)cc1 + Br | 3 |
| hydroxy | OCC(F)Br | OCC(F)Cl + Br | 3 |
| allyl | C=CCCC(F)Br | C=CCCC(F)Cl + Br | 3 |
| nitro | O=[N+]([O-])CC(F)Br | O=[N+]([O-])CC(F)Cl + Br | 3 |